# Conformers (computed, isolated molecules, atoms numbered as in the SMILES, hydrogens last, machine-learned potential, ±0.1 kcal/mol)

## O/N=C\[C@]12CCSCC[C@H]1CCSC2

| conformer | shape | energy above the lowest (kcal/mol) |
| --- | --- | --- |
| 1 | H15-O1-N2-C3 -179°; N2-C3-C4-C5 -64°; C3 on C4 axial; C5 on C4 equatorial; C9 on C10 axial | 0.00 |
| 2 | H15-O1-N2-C3 180°; N2-C3-C4-C5 65°; C3 on C4 axial; C5 on C4 equatorial; C9 on C10 axial | 0.43 |
| 3 | H15-O1-N2-C3 -177°; N2-C3-C4-C5 -65° | 3.75 |
| 4 | H15-O1-N2-C3 -180°; N2-C3-C4-C5 -57° | 3.78 |

## O/N=C/[C@]12CN[C@H](C(F)(F)F)C[C@H]1N2

| conformer | shape | energy above the lowest (kcal/mol) |
| --- | --- | --- |
| 1 | H15-O1-N2-C3 -178°; N2-C3-C4-C5 -145°; N6-C7-C8-F9 63°; hydrogen bond N14-H···N2 2.27 Å | 0.00 |
| 2 | H15-O1-N2-C3 -179°; N2-C3-C4-C5 -144°; N6-C7-C8-F9 58°; hydrogen bond N14-H···N2 2.27 Å | 0.25 |
| 3 | H15-O1-N2-C3 -180°; N2-C3-C4-C5 6°; N6-C7-C8-F9 164° | 0.71 |
| 4 | H15-O1-N2-C3 -178°; N2-C3-C4-C5 -145°; N6-C7-C8-F9 46°; hydrogen bond N14-H···N2 2.28 Å | 1.89 |